## Geometry (computed, gas phase, Å, at the energy minimum)

27
C11H13ClO2
H -2.4622 0.8122 1.0147
H 3.1597 -3.8227 -1.4422
H -0.2071 3.7407 0.4161
C 1.7961 -2.4677 -0.4928
O -0.8732 -0.1247 0.2135
H 0.3393 1.7092 1.7655
O 0.6546 -0.9885 1.6228
H -0.8229 3.6096 2.8902
H -1.4005 0.0206 2.2062
C -0.6976 1.9439 1.5156
C -1.4283 0.6308 1.3058
H -0.6571 -0.7417 -2.0913
C 0.1861 -0.8877 0.5156
C 0.1751 -1.4118 -1.9453
C -1.3350 2.6688 2.6942
H 2.1964 -3.4916 -3.7051
H -0.2661 2.2892 -0.5850
H -1.2953 2.0661 3.6013
C 1.7923 -2.9694 -2.8507
C 0.7216 -2.1004 -3.0178
Cl 0.0541 -1.8717 -4.5984
H 2.1985 -2.5921 0.5014
H -1.7628 3.0323 -0.0174
C 2.3268 -3.1486 -1.5795
C 0.7209 -1.6017 -0.6772
H -2.3815 2.8976 2.4832
C -0.7317 2.7993 0.2567

Structure: CC(C)COC(=O)c1cccc(Cl)c1

46
C14H22N4O5S
C -2.1692 -2.8302 2.8628
C 0.7873 -1.6787 -0.2925
H 1.7549 0.8559 1.7980
H 2.2835 1.2783 3.3918
H -3.2131 -0.8577 2.7512
C -0.1617 -1.9134 2.3989
N -1.1135 -0.9275 2.4280
H 0.7761 0.9825 -0.5119
C 1.1056 0.2011 -2.4688
O -1.9611 1.3122 0.7110
N -0.6456 2.2359 -2.7889
H 0.9667 3.2303 -3.6303
H -0.3033 -4.0666 2.7252
H 2.6283 -2.5108 -0.9925
C 1.2692 -1.6346 2.0876
N -0.2838 -0.8493 -0.7930
H -2.9465 -3.5366 3.0945
H 2.8709 -0.0762 -1.3205
H 1.8221 -2.5720 2.1740
H 0.3428 -2.6082 0.0612
C -0.9825 1.3179 -1.7172
O 1.5989 1.4108 -3.0292
H -0.9641 0.0468 2.2233
C 1.7911 -1.9466 -1.4008
C 1.8613 -0.6828 3.1278
N 1.8336 0.6280 2.7727
C -2.3346 -1.4752 2.7006
H -3.7303 2.3977 -1.1557
H 1.0142 3.0191 -1.8664
C 2.2818 -0.6502 -2.0378
O 2.2403 -1.0908 4.2048
H -1.8187 0.6801 -2.0068
H -0.9767 -0.7166 -0.0649
H -3.3121 3.7301 -0.0414
O 1.4730 -1.0455 0.8003
C 0.1924 0.4420 -1.2702
C -0.7907 -3.1082 2.6675
C -2.9707 3.1225 -0.8761
H -2.6752 3.7438 -1.7156
O -0.5417 3.2302 0.0524
C 0.7631 2.5435 -2.8140
H -0.9487 1.8655 -3.6784
S -1.5475 2.2659 -0.2902
H 1.2989 -2.5683 -2.1507
H 0.5167 -0.3385 -3.2226
H 2.9186 -0.8556 -2.8977

Structure: CS(=O)(=O)[C@H]1NCO[C@H]2CC[C@@H](O[C@@H](C(N)=O)c3ccc[nH]3)N[C@H]12

34
C12H17N5
H 0.5521 2.0587 0.1421
H 2.2034 0.1199 -3.6076
H 0.7133 -1.6598 1.8058
N -1.2403 -0.7749 -0.0102
H 1.6062 2.5516 -1.8596
C -0.1953 -0.3183 -2.1228
C -0.8556 -2.1806 3.1203
H -1.4569 -1.9892 -1.6559
C 0.3596 -1.3843 2.8004
C 1.2672 1.7210 -2.4830
C -0.9913 -1.0835 -1.2896
H -0.0404 -0.6296 -3.1464
H -0.3893 2.8569 -3.3163
N -2.3463 -3.3717 4.0784
N -2.8078 -3.1286 2.8972
H 3.1390 1.6121 -3.5596
H 0.1272 1.4979 -4.3145
H -1.0049 1.7467 2.0466
C 0.3923 0.8449 -1.6223
H 3.0749 0.5620 -2.1392
N -1.1272 -2.7941 4.2534
C -0.6864 0.3415 0.4824
C 0.1365 0.1298 2.8715
H -0.1295 0.4028 3.8934
H 1.1092 2.9598 -4.2483
H 1.1292 -1.6689 3.5148
H 1.0839 0.6216 2.6425
H -1.9790 -1.9994 1.3387
C -0.9484 0.6642 1.9273
H -1.9195 0.2583 2.2079
C 0.1294 1.1630 -0.2961
N -1.8799 -2.3817 2.2806
C 0.4786 2.2951 -3.6589
C 2.4959 0.9568 -2.9730

Structure: CC(C)c1ccnc(CCCc2nnn[nH]2)c1